Enthalpies of homolysis (calculated, isolated molecules, 298.15 K, some bonds left out, ±0.4 kcal/mol):

ONc1cc(S)co1

bond	radicals formed	enthalpy of homolysis (kcal/mol)
C-H	ONc1[c]c(S)co1 + [H] (hydrogen atom)	121.1
C-H	ONc1cc(S)[c]o1 + [H] (hydrogen atom)	119.5
C-S	ONc1c[c]co1 + [SH] (sulfanyl radical)	93.7
C-N	[NH]O + Sc1c[c]oc1	92.3
S-H	ONc1cc([S])co1 + [H] (hydrogen atom)	77.3
O-H	[O]Nc1cc(S)co1 + [H] (hydrogen atom)	73.8
N-H	O[N]c1cc(S)co1 + [H] (hydrogen atom)	71.2

ONc1cc[nH]c1

bond	radicals formed	enthalpy of homolysis (kcal/mol)
C-H	ONc1[c]c[nH]c1 + [H] (hydrogen atom)	120.0
C-H	ONc1c[c][nH]c1 + [H] (hydrogen atom)	119.6
C-H	ONc1[c][nH]cc1 + [H] (hydrogen atom)	113.8
N-H	ONC1=C[N]C=C1 + [H] (hydrogen atom)	88.1
C-N	[NH]O + [c]1cc[nH]c1	87.5
N-H	O[N]c1cc[nH]c1 + [H] (hydrogen atom)	71.7
O-H	[O]Nc1cc[nH]c1 + [H] (hydrogen atom)	70.9
N-O	[OH] (hydroxyl radical) + [NH]c1cc[nH]c1	46.0

ONc1cccc(O)c1

bond	radicals formed	enthalpy of homolysis (kcal/mol)
C-H	ONc1[c]c(O)ccc1 + [H] (hydrogen atom)	114.7
C-H	ONc1[c]ccc(O)c1 + [H] (hydrogen atom)	114.4
C-H	ONc1cc[c]c(O)c1 + [H] (hydrogen atom)	114.3
C-H	ONc1c[c]cc(O)c1 + [H] (hydrogen atom)	112.8
C-O	ONc1c[c]ccc1 + [OH] (hydroxyl radical)	111.6
O-H	[O]c1cccc(NO)c1 + [H] (hydrogen atom)	87.4
C-N	[NH]O + Oc1c[c]ccc1	84.6
N-H	O[N]c1cccc(O)c1 + [H] (hydrogen atom)	73.9
O-H	[O]Nc1cccc(O)c1 + [H] (hydrogen atom)	71.0
N-O	[OH] (hydroxyl radical) + [NH]c1cccc(O)c1	49.9

ONc1ccccc1O

bond	radicals formed	enthalpy of homolysis (kcal/mol)
C-H	ONc1cc[c]cc1O + [H] (hydrogen atom)	113.4
C-H	ONc1c[c]ccc1O + [H] (hydrogen atom)	113.3
C-H	ONc1ccc[c]c1O + [H] (hydrogen atom)	113.3
C-H	ONc1[c]cccc1O + [H] (hydrogen atom)	113.1
C-O	ONc1[c]cccc1 + [OH] (hydroxyl radical)	111.8
C-N	[NH]O + Oc1[c]cccc1	84.7
O-H	[O]c1ccccc1NO + [H] (hydrogen atom)	79.9
N-H	O[N]c1ccccc1O + [H] (hydrogen atom)	72.8
O-H	[O]Nc1ccccc1O + [H] (hydrogen atom)	67.1
N-O	[OH] (hydroxyl radical) + [NH]c1ccccc1O	42.3

ONc1cccs1

bond	radicals formed	enthalpy of homolysis (kcal/mol)
C-H	ONc1cc[c]s1 + [H] (hydrogen atom)	117.3
C-H	ONc1[c]ccs1 + [H] (hydrogen atom)	116.1
C-H	ONc1c[c]cs1 + [H] (hydrogen atom)	115.2
C-N	[NH]O + [c]1cccs1	85.4
O-H	[O]Nc1cccs1 + [H] (hydrogen atom)	71.1
N-H	O[N]c1cccs1 + [H] (hydrogen atom)	67.8
N-O	[OH] (hydroxyl radical) + [NH]c1cccs1	40.4

ONc1ccns1

bond	radicals formed	enthalpy of homolysis (kcal/mol)
C-H	ONc1[c]cns1 + [H] (hydrogen atom)	117.1
C-H	ONc1c[c]ns1 + [H] (hydrogen atom)	110.1
C-N	[NH]O + [c]1ccns1	86.3
O-H	[O]Nc1ccns1 + [H] (hydrogen atom)	73.6
N-H	O[N]c1ccns1 + [H] (hydrogen atom)	72.2
N-O	[OH] (hydroxyl radical) + [NH]c1ccns1	46.5

ONc1cn[nH]c1S

bond	radicals formed	enthalpy of homolysis (kcal/mol)
C-H	ONc1[c]n[nH]c1S + [H] (hydrogen atom)	117.7
C-S	ONc1[c][nH]nc1 + [SH] (sulfanyl radical)	96.5
N-H	ONC1=C(S)[N]N=C1 + [H] (hydrogen atom)	94.8
C-N	[NH]O + Sc1[c]cn[nH]1	89.5
N-H	O[N]c1cn[nH]c1S + [H] (hydrogen atom)	73.7
O-H	[O]Nc1cn[nH]c1S + [H] (hydrogen atom)	72.6
S-H	ONc1cn[nH]c1[S] + [H] (hydrogen atom)	70.9
N-O	[OH] (hydroxyl radical) + [NH]c1cn[nH]c1S	45.5

ONc1cn[nH]n1

bond	radicals formed	enthalpy of homolysis (kcal/mol)
C-H	ONc1[c]n[nH]n1 + [H] (hydrogen atom)	120.7
N-H	ONC1=N[N]N=C1 + [H] (hydrogen atom)	96.0
C-N	[NH]O + [c]1cn[nH]n1	90.2
N-H	O[N]c1cn[nH]n1 + [H] (hydrogen atom)	77.0
O-H	[O]Nc1cn[nH]n1 + [H] (hydrogen atom)	73.8
N-O	[OH] (hydroxyl radical) + [NH]c1cn[nH]n1	49.8